Interaction energies (calculated, isolated molecules, molecules kept rigid in the shapes that they have in contact, zero with the same shapes far apart, ±0.1 kcal/mol)

OCC[C@@H]1CN1 and C, C···C:

distance (Å): interaction energy (kcal/mol)
3.41: -0.8
3.61: -1.6
3.81: -1.8
4.01: -1.7
4.21: -1.4
4.51: -1.1
4.81: -0.8
5.31: -0.4
5.81: -0.3
6.81: -0.1
7.81: 0.0
9.81: 0.0

CC(=N)C(C)C and C1CO1, N···C:

2.86: -1.9
3.06: -4.6
3.26: -5.2
3.46: -4.9
3.66: -4.2
3.96: -3.2
4.26: -2.4
4.76: -1.5
5.26: -0.9
6.26: -0.4
7.26: -0.2
9.26: -0.1

CNC and c1ccncc1, N···C:

2.97: -1.7
3.17: -3.7
3.37: -4.2
3.57: -3.9
3.77: -3.4
4.07: -2.6
4.37: -1.8
4.87: -1.1
5.37: -0.6
6.37: -0.2
7.37: -0.1
9.37: 0.0